## Conformers, computed (isolated molecules, atoms numbered as in the SMILES, hydrogens last, from a machine-learned potential, ±0.004 eV)

### FC(F)(F)O/C=C\c1ccc(Cl)cc1

conformer	shape	relative energy (eV)
1	F1-C2-O5-C6 60°; C2-O5-C6-C7 176°; C6-C7-C8-C9 -3°	0.000
2	F1-C2-O5-C6 62°; C2-O5-C6-C7 0°; C6-C7-C8-C9 93°	0.336

### C/C=C/C=C/CN

conformer	shape	relative energy (eV)
1	C2-C3-C4-C5 -180°; C4-C5-C6-N7 124°; C5-C6-N7-H17 177°	0.000
2	C2-C3-C4-C5 -180°; C4-C5-C6-N7 116°; C5-C6-N7-H17 64°	0.002
3	C2-C3-C4-C5 -180°; C4-C5-C6-N7 0°; C5-C6-N7-H17 59°	0.004
4	C2-C3-C4-C5 -180°; C4-C5-C6-N7 122°; C5-C6-N7-H17 59°	0.071
5	C2-C3-C4-C5 -33°; C4-C5-C6-N7 125°; C5-C6-N7-H17 -66°	0.128

### C/C=C\C=C/CN

conformer	shape	relative energy (eV)
1	C2-C3-C4-C5 179°; C4-C5-C6-N7 112°; C5-C6-N7-H17 62°	0.000
2	C2-C3-C4-C5 179°; C4-C5-C6-N7 123°; C5-C6-N7-H17 177°	0.001
3	C2-C3-C4-C5 179°; C4-C5-C6-N7 128°; C5-C6-N7-H17 58°	0.061
4	C2-C3-C4-C5 53°; C4-C5-C6-N7 135°; C5-C6-N7-H17 175°	0.069

### C#C/C=C/c1cn[nH]c1C=C

conformer	shape	relative energy (eV)
1	C3-C4-C5-C6 -1°; N8-C9-C10-C11 -1°	0.000
2	C3-C4-C5-C6 -20°; N8-C9-C10-C11 153°	0.030
3	C3-C4-C5-C6 -156°; N8-C9-C10-C11 28°	0.031
4	C3-C4-C5-C6 153°; N8-C9-C10-C11 151°	0.117

### C#C/C=C\c1cn[nH]c1C=C

conformer	shape	relative energy (eV)
1	C3-C4-C5-C6 0°; N8-C9-C10-C11 7°	0.000
2	C3-C4-C5-C6 18°; N8-C9-C10-C11 -150°	0.033
3	C3-C4-C5-C6 138°; N8-C9-C10-C11 -16°	0.074
4	C3-C4-C5-C6 134°; N8-C9-C10-C11 164°	0.147

### CC(=O)Nc1cnc(C#N)c(NC(C)=O)c1

conformer	shape	relative energy (eV)
1	C1-C2-N4-C5 -178°; C2-N4-C5-C6 0°; C8-C11-N12-C13 -179°; C11-N12-C13-C14 178°	0.000
2	C1-C2-N4-C5 178°; C2-N4-C5-C6 177°; C8-C11-N12-C13 175°; C11-N12-C13-C14 -177°	0.046
3	C1-C2-N4-C5 0°; C2-N4-C5-C6 175°; C8-C11-N12-C13 -178°; C11-N12-C13-C14 178°	0.122
4	C1-C2-N4-C5 0°; C2-N4-C5-C6 1°; C8-C11-N12-C13 -180°; C11-N12-C13-C14 179°	0.177
5	C1-C2-N4-C5 -176°; C2-N4-C5-C6 172°; C8-C11-N12-C13 -150°; C11-N12-C13-C14 1°	0.188